# Reaction energies (calculated, gas phase, 298.15 K, machine-learned potential, ±0.6 kcal/mol)

reaction	type	reaction enthalpy (kcal/mol)	ΔG (kcal/mol)
CP(C)C(Cl)CCO + water (O) ⇌ CP(C)C(O)CCO + hydrogen chloride (Cl)	exchange of chlorine for hydroxyl	6.4	6.8
CP(C)C(Cl)CCO ⇌ C=CC(Cl)P(C)C + water (O)	loss of water	9.6	-1.8
CP(C)C(Cl)CCO + chlorine (ClCl) ⇌ CP(CCl)C(Cl)CCO + hydrogen chloride (Cl)	chlorination of a saturated carbon	-26.7	-25.9
CP(C)C(Cl)CCO + methane (C) ⇌ CCC(Cl)P(C)C + methanol (CO)	exchange of groups with methane	6.2	3.7
CP(C)C(Cl)CCO + methane (C) ⇌ CC(Cl)P(C)C + ethanol (CCO)	exchange of groups with methane	3.4	0.8
CP(C)C(Cl)CCO ⇌ CP(C)C=CCO + hydrogen chloride (Cl)	loss of hydrogen chloride	15.5	3.9
CP(C)C(Cl)CCO ⇌ CP(C)C(Cl)CC=O + hydrogen ([H][H])	loss of hydrogen from the alcohol	18.7	9.3
CP(C)C(Cl)CCO + chlorine (ClCl) ⇌ CP(C)C(Cl)C(Cl)CO + hydrogen chloride (Cl)	chlorination of a saturated carbon	-28.5	-27.9
ClCCCC1CO1 + chlorine (ClCl) ⇌ ClCCC(Cl)C1CO1 + hydrogen chloride (Cl)	chlorination of a saturated carbon	-30.5	-29.7
ClCCCC1CO1 + water (O) ⇌ OCC(O)CCCCl	opening of the epoxide with water	-21.6	-10.7
ClCCCC1CO1 + methane (C) ⇌ ethyloxirane (CCC1CO1) + chloroethane (CCCl)	exchange of groups with methane	2.9	0.9
ClCCCC1CO1 ⇌ allyloxirane (C=CCC1CO1) + hydrogen chloride (Cl)	loss of hydrogen chloride	15.3	4.8
ClCCCC1CO1 + water (O) ⇌ OCCCC1CO1 + hydrogen chloride (Cl)	exchange of chlorine for hydroxyl	4.6	6.2
ClCCCC1CO1 + chlorine (ClCl) ⇌ ClCC(Cl)CC1CO1 + hydrogen chloride (Cl)	chlorination of a saturated carbon	-30.1	-29.4
ClCCCC1CO1 + methane (C) ⇌ CCCC1CO1 + chloromethane (CCl)	exchange of groups with methane	4.9	3.6
FC(F)(F)CCCCl + chlorine (ClCl) ⇌ FC(F)(F)C(Cl)CCCl + hydrogen chloride (Cl)	chlorination of a saturated carbon	-24.1	-23.6
FC(F)(F)CCCCl + methane (C) ⇌ CCC(F)(F)F + chloroethane (CCCl)	exchange of groups with methane	1.8	-0.3
FC(F)(F)CCCCl + chlorine (ClCl) ⇌ FC(F)(F)CC(Cl)CCl + hydrogen chloride (Cl)	chlorination of a saturated carbon	-27.0	-26.1
FC(F)(F)CCCCl ⇌ C=CCC(F)(F)F + hydrogen chloride (Cl)	loss of hydrogen chloride	15.4	4.6
FC(F)(F)CCCCl + water (O) ⇌ OCCCC(F)(F)F + hydrogen chloride (Cl)	exchange of chlorine for hydroxyl	5.7	6.0
FC(F)(F)CCCCl + methane (C) ⇌ CCCC(F)(F)F + chloromethane (CCl)	exchange of groups with methane	4.0	2.5
FCCC(Cl)C(F)F + methane (C) ⇌ CCC(Cl)C(F)F + fluoromethane (CF)	exchange of groups with methane	5.8	4.5
FCCC(Cl)C(F)F ⇌ FCCC=C(F)F + hydrogen chloride (Cl)	loss of hydrogen chloride	18.9	7.8
FCCC(Cl)C(F)F ⇌ FCC=CC(F)F + hydrogen chloride (Cl)	loss of hydrogen chloride	16.0	4.9
FCCC(Cl)C(F)F + chlorine (ClCl) ⇌ FCCC(Cl)C(F)(F)Cl + hydrogen chloride (Cl)	chlorination of a saturated carbon	-28.3	-27.3
FCCC(Cl)C(F)F + chlorine (ClCl) ⇌ FC(Cl)CC(Cl)C(F)F + hydrogen chloride (Cl)	chlorination of a saturated carbon	-30.2	-29.6
FCCC(Cl)C(F)F + methane (C) ⇌ CC(Cl)C(F)F + CCF	exchange of groups with methane	2.1	0.0
FCCC(Cl)C(F)F + water (O) ⇌ OC(CCF)C(F)F + hydrogen chloride (Cl)	exchange of chlorine for hydroxyl	2.7	3.1
FCCC(Cl)Cl + methane (C) ⇌ CCC(Cl)Cl + fluoromethane (CF)	exchange of groups with methane	5.2	4.0
FCCC(Cl)Cl + methane (C) ⇌ CCCF + dichloromethane (ClCCl)	exchange of groups with methane	6.5	4.7
FCCC(Cl)Cl ⇌ FCC=CCl + hydrogen chloride (Cl)	loss of hydrogen chloride	14.8	4.1
FCCC(Cl)Cl + water (O) ⇌ OC(Cl)CCF + hydrogen chloride (Cl)	exchange of chlorine for hydroxyl	-1.5	-0.5
FCCC(Cl)Cl + chlorine (ClCl) ⇌ FC(Cl)CC(Cl)Cl + hydrogen chloride (Cl)	chlorination of a saturated carbon	-30.1	-29.4
FCCC(Cl)Cl + chlorine (ClCl) ⇌ FCCC(Cl)(Cl)Cl + hydrogen chloride (Cl)	chlorination of a saturated carbon	-22.2	-21.7
NC(=O)CCC(F)Cl + methane (C) ⇌ CCCC(F)Cl + formamide (NC=O)	exchange of groups with methane	9.6	7.2
NC(=O)CCC(F)Cl + water (O) ⇌ ammonia (N) + O=C(O)CCC(F)Cl	hydrolysis of the C(=O)-N bond	1.2	1.6
NC(=O)CCC(F)Cl + chlorine (ClCl) ⇌ NC(=O)C(Cl)CC(F)Cl + hydrogen chloride (Cl)	chlorination of a saturated carbon	-27.2	-26.3
NC(=O)CCC(F)Cl + methane (C) ⇌ CCCC(N)=O + FCCl	exchange of groups with methane	9.6	6.7
NC(=O)CCC(F)Cl + water (O) ⇌ NC(=O)CCC(O)F + hydrogen chloride (Cl)	exchange of chlorine for hydroxyl	-5.3	-4.0
NC(=O)CCC(F)Cl ⇌ NC(=O)CC=CF + hydrogen chloride (Cl)	loss of hydrogen chloride	17.9	7.1
NC(=O)CCC(F)Cl + chlorine (ClCl) ⇌ NC(=O)CCC(F)(Cl)Cl + hydrogen chloride (Cl)	chlorination of a saturated carbon	-26.6	-26.5
NCC(Cl)CCCO + chlorine (ClCl) ⇌ NC(Cl)C(Cl)CCCO + hydrogen chloride (Cl)	chlorination of a saturated carbon	-31.9	-33.0
NCC(Cl)CCCO ⇌ NCC(Cl)CCC=O + hydrogen ([H][H])	loss of hydrogen from the alcohol	16.9	7.5
NCC(Cl)CCCO + water (O) ⇌ NCC(O)CCCO + hydrogen chloride (Cl)	exchange of chlorine for hydroxyl	2.2	2.4
NCC(Cl)CCCO ⇌ NCC=CCCO + hydrogen chloride (Cl)	loss of hydrogen chloride	16.4	5.1
NCC(Cl)CCCO ⇌ C=CCC(Cl)CN + water (O)	loss of water	9.6	-3.1
NCC(Cl)CCCO + methane (C) ⇌ CC(Cl)CCCO + methylamine (CN)	exchange of groups with methane	5.8	2.5
NCC(Cl)CCCO + methane (C) ⇌ ethylamine (CCN) + OCCCCCl	exchange of groups with methane	7.3	3.7
NCC(Cl)CCCO ⇌ NC=CCCCO + hydrogen chloride (Cl)	loss of hydrogen chloride	11.1	-0.3
OC(Cl)CCCF + methane (C) ⇌ CCCC(O)Cl + fluoromethane (CF)	exchange of groups with methane	6.0	3.9
OC(Cl)CCCF ⇌ OC=CCCF + hydrogen chloride (Cl)	loss of hydrogen chloride	14.4	3.5
OC(Cl)CCCF + methane (C) ⇌ CCC(O)Cl + CCF	exchange of groups with methane	2.1	-0.6
OC(Cl)CCCF + chlorine (ClCl) ⇌ OC(Cl)C(Cl)CCF + hydrogen chloride (Cl)	chlorination of a saturated carbon	-28.8	-28.1
OC(Cl)CCCF + chlorine (ClCl) ⇌ OC(Cl)(Cl)CCCF + hydrogen chloride (Cl)	chlorination of a saturated carbon	-29.6	-29.4
OC(Cl)CCCF ⇌ O=C(Cl)CCCF + hydrogen ([H][H])	loss of hydrogen from the alcohol	10.5	1.0
OC(Cl)CCCF ⇌ FCCC=CCl + water (O)	loss of water	13.8	1.7
OC(Cl)CCCF + water (O) ⇌ OC(O)CCCF + hydrogen chloride (Cl)	exchange of chlorine for hydroxyl	0.2	0.0
OCC(Cl)CCCl + chlorine (ClCl) ⇌ OCC(Cl)C(Cl)CCl + hydrogen chloride (Cl)	chlorination of a saturated carbon	-26.4	-25.5
OCC(Cl)CCCl ⇌ C=C(Cl)CCCl + water (O)	loss of water	10.2	-1.2
OCC(Cl)CCCl ⇌ O=CC(Cl)CCCl + hydrogen ([H][H])	loss of hydrogen from the alcohol	20.9	11.7
OCC(Cl)CCCl + chlorine (ClCl) ⇌ OCC(Cl)CC(Cl)Cl + hydrogen chloride (Cl)	chlorination of a saturated carbon	-26.5	-26.0
OCC(Cl)CCCl + water (O) ⇌ OCC(O)CCCl + hydrogen chloride (Cl)	exchange of chlorine for hydroxyl	4.8	4.9
OCC(Cl)CCCl + water (O) ⇌ OCCC(Cl)CO + hydrogen chloride (Cl)	exchange of chlorine for hydroxyl	5.5	6.9
OCC(Cl)CCCl ⇌ OCC=CCCl + hydrogen chloride (Cl)	loss of hydrogen chloride	18.3	6.8
OCC(Cl)CCCl + methane (C) ⇌ CCCCl + OCCCl	exchange of groups with methane	6.0	3.6
OCC(Cl)CCS + methane (C) ⇌ CC(Cl)CO + CCS	exchange of groups with methane	3.0	0.6
OCC(Cl)CCS + chlorine (ClCl) ⇌ OCC(Cl)C(Cl)CS + hydrogen chloride (Cl)	chlorination of a saturated carbon	-27.1	-26.4
OCC(Cl)CCS ⇌ C=C(Cl)CCS + water (O)	loss of water	9.3	-2.1
OCC(Cl)CCS + chlorine (ClCl) ⇌ OCC(Cl)CC(S)Cl + hydrogen chloride (Cl)	chlorination of a saturated carbon	-27.7	-27.1
OCC(Cl)CCS ⇌ OC=CCCS + hydrogen chloride (Cl)	loss of hydrogen chloride	13.6	2.5
OCC(Cl)CCS + water (O) ⇌ OCC(O)CCS + hydrogen chloride (Cl)	exchange of chlorine for hydroxyl	4.7	5.5
OCC(Cl)CCS + methane (C) ⇌ ethanol (CCO) + SCCCCl	exchange of groups with methane	6.5	4.0
OCC(Cl)CCS ⇌ O=CC(Cl)CCS + hydrogen ([H][H])	loss of hydrogen from the alcohol	20.6	11.5
C#CCCCOC=O + methane (C) ⇌ acetylene (C#C) + CCCCOC=O	exchange of groups with methane	7.4	7.2
C#CCCCOC=O + chlorine (ClCl) ⇌ C#CC(Cl)CCOC=O + hydrogen chloride (Cl)	chlorination of a saturated carbon	-26.5	-25.9
C#CCCCOC=O + water (O) ⇌ C#CCCCO + formic acid (O=CO)	hydrolysis of the C(=O)-O bond	4.4	3.0
C#CCCCOC=O + hydrogen peroxide (OO) ⇌ C#CCCCOC(=O)O + water (O)	oxidation of the C(=O)-H group with hydrogen peroxide	-81.4	-79.9
C#CCCCOC=O + hydrogen ([H][H]) ⇌ C=CCCCOC=O	hydrogenation of the C#C bond to C=C	-39.8	-31.0
C#CCCCOC=O + chlorine (ClCl) ⇌ C#CCCC(Cl)OC=O + hydrogen chloride (Cl)	chlorination of a saturated carbon	-29.9	-29.1
C#CCCCOC=O + methane (C) ⇌ C#CCCC + methyl formate (COC=O)	exchange of groups with methane	5.4	3.2
C=C(C)CCOC=O + 1,3-butadiene (C=CC=C) ⇌ CC1(CCOC=O)CC=CCC1	Diels-Alder reaction with 1,3-butadiene	-37.3	-22.0
C=C(C)CCOC=O + water (O) ⇌ C=C(C)CCO + formic acid (O=CO)	hydrolysis of the C(=O)-O bond	3.7	2.1
C=C(C)CCOC=O + chlorine (ClCl) ⇌ C=C(CCl)CCOC=O + hydrogen chloride (Cl)	chlorination of a saturated carbon	-27.6	-27.0
C=C(C)CCOC=O + bromine (BrBr) ⇌ CC(Br)(CBr)CCOC=O	addition of bromine to the C=C bond	-28.3	-16.4
C=C(C)CCOC=O + water (O) ⇌ CC(C)(O)CCOC=O	addition of water to the C=C bond	-12.9	-1.2
C=C(C)CCOC=O + hydrogen peroxide (OO) ⇌ C=C(C)CCOC(=O)O + water (O)	oxidation of the C(=O)-H group with hydrogen peroxide	-80.9	-79.7
C=C(C)CCOC=O + methane (C) ⇌ propene (C=CC) + CCCOC=O	exchange of groups with methane	5.8	3.2
C=C(C)CCOC=O + methane (C) ⇌ isobutene (C=C(C)C) + CCOC=O	exchange of groups with methane	2.0	-0.2